Bonds broken and formed (calculated, gas phase, 298.15 K, bond dissociation enthalpies in kcal/mol, ±0.5 kcal/mol):

OCc1ncc[nH]1 + chloromethane (CCl) -> Cc1c[nH]c(CO)n1 + hydrogen chloride (Cl): ΔH -11.4 kcal/mol
  broken: C-H in OCc1ncc[nH]1 117.6, C-Cl in chloromethane (CCl) 83.6
  formed: C-C in Cc1c[nH]c(CO)n1 109.6, H-Cl in hydrogen chloride (Cl) 103.0

Oc1c[nH]c(S)n1 + hydrogen ([H][H]) -> Sc1ncc[nH]1 + water (O): ΔH -14.9 kcal/mol
  broken: C-O in Oc1c[nH]c(S)n1 117.5, H-H in hydrogen ([H][H]) 104.1
  formed: C-H in Sc1ncc[nH]1 117.9, O-H in water (O) 118.6